Effects of one substituent (calculated, isolated molecules, 298.15 K, ±2 kJ/mol)

Bond dissociation enthalpy:

substituent: molecule; product; bond dissociation enthalpy (kJ/mol)
tert-butyl: CNC(=O)c1cccc(C(C)(C)C)c1; CNC(=O)c1c[c]cc(C(C)(C)C)c1 + [H]; 470.6
formyl: CNC(=O)c1cccc(C=O)c1; CNC(=O)c1c[c]cc(C=O)c1 + [H]; 473.7
dimethylamino: CNC(=O)c1cccc(N(C)C)c1; CNC(=O)c1c[c]cc(N(C)C)c1 + [H]; 469.9
acetamido: CNC(=O)c1cccc(NC(C)=O)c1; CNC(=O)c1c[c]cc(NC(C)=O)c1 + [H]; 472.3
methylsulfonyl: CNC(=O)c1cccc(S(C)(=O)=O)c1; CNC(=O)c1c[c]cc(S(C)(=O)=O)c1 + [H]; 474.1
carbamoyl: CNC(=O)c1cccc(C(N)=O)c1; CNC(=O)c1c[c]cc(C(N)=O)c1 + [H]; 472.9
amino: CNC(=O)c1cccc(N)c1; CNC(=O)c1c[c]cc(N)c1 + [H]; 471.2
carboxy: CNC(=O)c1cccc(C(=O)O)c1; CNC(=O)c1c[c]cc(C(=O)O)c1 + [H]; 473.6
phenyl: CNC(=O)c1cccc(-c2ccccc2)c1; CNC(=O)c1c[c]cc(-c2ccccc2)c1 + [H]; 471.7
methylthio: CNC(=O)c1cccc(SC)c1; CNC(=O)c1c[c]cc(SC)c1 + [H]; 471.7
isopropyl: CNC(=O)c1cccc(C(C)C)c1; CNC(=O)c1c[c]cc(C(C)C)c1 + [H]; 471.2
ethyl: CCc1cccc(C(=O)NC)c1; CCc1c[c]cc(C(=O)NC)c1 + [H]; 471.3

acetoxy: CC(=O)Oc1cccc2cc(N(C)C)[nH]c12; CC(=O)Oc1[c]ccc2cc(N(C)C)[nH]c12 + [H]; 480.7
aminomethyl: CN(C)c1cc2cccc(CN)c2[nH]1; CN(C)c1cc2cc[c]c(CN)c2[nH]1 + [H]; 472.8
fluoro: CN(C)c1cc2cccc(F)c2[nH]1; CN(C)c1cc2cc[c]c(F)c2[nH]1 + [H]; 482.8
ethynyl: C#Cc1cccc2cc(N(C)C)[nH]c12; C#Cc1[c]ccc2cc(N(C)C)[nH]c12 + [H]; 478.1
formyl: CN(C)c1cc2cccc(C=O)c2[nH]1; CN(C)c1cc2cc[c]c(C=O)c2[nH]1 + [H]; 476.1
isopropyl: CC(C)c1cccc2cc(N(C)C)[nH]c12; CC(C)c1[c]ccc2cc(N(C)C)[nH]c12 + [H]; 469.8
amino: CN(C)c1cc2cccc(N)c2[nH]1; CN(C)c1cc2cc[c]c(N)c2[nH]1 + [H]; 474.8
bromo: CN(C)c1cc2cccc(Br)c2[nH]1; CN(C)c1cc2cc[c]c(Br)c2[nH]1 + [H]; 478.4
carbamoyl: CN(C)c1cc2cccc(C(N)=O)c2[nH]1; CN(C)c1cc2cc[c]c(C(N)=O)c2[nH]1 + [H]; 465.4
acetyl: CC(=O)c1cccc2cc(N(C)C)[nH]c12; CC(=O)c1[c]ccc2cc(N(C)C)[nH]c12 + [H]; 470.3
cyclopropyl: CN(C)c1cc2cccc(C3CC3)c2[nH]1; CN(C)c1cc2cc[c]c(C3CC3)c2[nH]1 + [H]; 473.8
hydroxymethyl: CN(C)c1cc2cccc(CO)c2[nH]1; CN(C)c1cc2cc[c]c(CO)c2[nH]1 + [H]; 473.4

Deprotonation enthalpy:

substituent: molecule; product; deprotonation enthalpy (kJ/mol)
bromo: CONC(=O)NBr; CO[N-]C(=O)NBr; 1440.8
4-aminophenyl: CONC(=O)Nc1ccc(N)cc1; CO[N-]C(=O)Nc1ccc(N)cc1; 1464.1
propynyl: CC#CNC(=O)NOC; CC#CNC(=O)[N-]OC; 1456.1
H: CONC(N)=O; CO[N-]C(N)=O; 1487.1
methylsulfonyl: CONC(=O)NS(C)(=O)=O; CO[N-]C(=O)NS(C)(=O)=O; 1408.2
trifluoromethyl: CONC(=O)NC(F)(F)F; CO[N-]C(=O)NC(F)(F)F; 1428.5